Electron affinities of radicals, calculated (gas phase, 298.15 K, ±0.02 eV)

radical	anion	electron affinity (eV)
[CH2]C(=O)NCNCCO	[CH2-]C(=O)NCNCCO	2.033
CC(=O)[N]CNCCO	CC(=O)[N-]CNCCO	3.154
CC(=O)NC[N]CCO	CC(=O)NC[N-]CCO	1.781
[CH2]C(=O)NCNCCl	[CH2-]C(=O)NCNCCl	1.965
[CH2]C(=O)NCNCO	[CH2-]C(=O)NCNCO	2.045
CC(=O)[N]CNCO	CC(=O)[N-]CNCO	3.166
CC(=O)NC[N]CO	CC(=O)NC[N-]CO	1.911
CC(=O)NCNC[O]	CC(=O)NCNC[O-]	2.840
[CH2]C(=O)OCNCC#N	[CH2-]C(=O)OCNCC#N	2.249
CC(=O)OCN[CH]C#N	CC(=O)OCN[CH-]C#N	1.392
[CH2]C(=O)OCNCC=O	[CH2-]C(=O)OCNCC=O	2.156
CC(=O)OCN[CH]C=O	CC(=O)OCN[CH-]C=O	1.567
[CH2]C(=O)OCNCCl	[CH2-]C(=O)OCNCCl	1.825
[CH2]C(=O)OCNCN	[CH2-]C(=O)OCNCN	1.860
CC(=O)OCNC[NH]	CC(=O)OCNC[NH-]	1.234
CC(C)(C)C[N]CN	CC(C)(C)C[N-]CN	1.045
CC(C)(C)CNC[NH]	CC(C)(C)CNC[NH-]	1.040
CC(C)(C)C[N]CO	CC(C)(C)C[N-]CO	1.358
CC(C)(C)CNC[O]	CC(C)(C)CNC[O-]	2.069